A distorted molecule, computed positions (Å), displacements from the relaxed shape (Å), forces (eV/Å, ±0.009) and work on the way back, half of force times distance (eV). Atoms in the order of the SMILES, hydrogens last

CC(=O)N/C=C/OCc1ccc(N)cc1

atom	x (Å)	y (Å)	z (Å)	dx (Å)	dy (Å)	dz (Å)	Fx (eV/Å)	Fy (eV/Å)	Fz (eV/Å)	work (eV)
C1	-3.64	0.90	-2.70	0.13	0.07	-0.03	-10.43	5.53	-0.64	0.47
C2	-2.97	0.24	-1.80	-0.14	0.07	-0.11	10.54	-5.13	6.52	1.28
O3	-3.02	0.00	-0.59	0.07	-0.08	-0.09	-2.51	0.95	-0.25	0.11
N4	-1.72	-0.21	-2.32	-0.05	0.10	-0.10	-7.30	-5.52	27.95	1.49
C5	-0.66	-1.03	-1.33	0.03	-0.11	0.10	-1.14	3.75	-6.18	0.53
C6	0.57	-1.27	-1.99	0.12	0.12	-0.03	-6.41	0.48	1.00	0.37
O7	1.34	-2.07	-1.35	-0.12	-0.06	-0.04	4.33	-0.94	-1.91	0.19
C8	1.20	-2.11	-0.03	-0.08	0.11	-0.12	3.47	-3.37	5.19	0.64
C9	1.44	-0.94	0.85	0.04	0.01	-0.05	-4.43	2.59	4.54	0.19
C10	2.37	0.07	0.75	-0.07	0.13	0.09	2.98	-5.62	-6.54	0.76
C11	2.67	1.19	1.37	0.10	0.09	-0.05	-1.28	3.01	4.29	0.04
C12	1.65	1.47	2.48	0.00	0.08	0.04	5.35	-0.70	-4.33	0.11
N13	1.87	2.62	3.16	0.06	0.10	-0.07	-5.80	-4.02	5.01	0.55
C14	0.74	0.45	2.70	0.12	-0.03	0.02	-2.32	5.76	4.50	0.18
C15	0.51	-0.63	2.05	0.02	0.04	0.14	1.21	-6.32	-7.24	0.62
H16	-3.44	0.53	-3.61	0.04	-0.15	0.09	0.76	-0.40	-3.70	0.12
H17	-4.76	0.42	-2.43	0.01	-0.02	0.07	2.06	1.46	-1.05	0.04
H18	-3.85	2.07	-2.56	-0.06	0.17	-0.10	0.87	-2.70	-0.44	0.23
H19	-1.47	-0.11	-3.03	0.05	0.10	0.18	8.61	3.72	-25.75	1.92
H20	-0.98	-0.82	-0.36	-0.04	0.13	0.03	-0.02	-0.28	1.19	0.00
H21	0.52	-1.27	-3.09	-0.14	0.04	-0.07	0.87	-0.04	0.52	0.08
H22	2.12	-2.81	0.47	0.05	0.11	0.12	-1.92	1.14	-1.99	0.10
H23	0.36	-2.75	0.27	0.04	-0.05	0.00	-0.58	0.69	0.02	0.03
H24	3.06	-0.34	-0.13	-0.09	-0.08	0.00	-0.71	1.68	1.52	0.04
H25	3.63	1.78	1.17	0.25	-0.01	-0.05	-1.98	-0.81	0.40	0.25
H26	2.26	3.34	2.75	-0.03	0.06	-0.03	2.33	4.25	-2.84	-0.14
H27	0.96	2.84	3.65	0.00	0.00	-0.01	1.85	0.38	-0.44	0.00
H28	-0.14	0.73	3.33	-0.04	0.04	-0.13	1.01	-0.07	0.24	0.04
H29	-0.38	-1.28	2.16	-0.05	0.06	0.06	0.59	0.55	0.42	-0.01

Sum of the work: 10.24 eV. Energy above the relaxed shape: 9.94 eV